Calculated geometry (isolated molecules, Å, at the energy minimum)

26
C8H14N2O2
C 3.5012 -0.0111 0.9280
C 1.9986 0.0188 0.8379
H 1.7459 -2.0681 0.2253
H -2.4375 -0.4451 1.5570
H -2.6024 -1.7025 0.3053
H 3.9367 -0.9819 1.2296
C 1.5214 -1.0631 -0.1279
O -0.5325 -2.0311 -0.8372
H -3.4573 0.3551 -1.8470
N -0.6231 0.1415 -0.1930
C -2.7511 -0.6456 0.5340
H -3.8081 -0.4006 0.4477
C -0.0577 1.3347 0.4282
O 4.2150 0.9296 0.6810
N -2.0193 0.2386 -0.3666
C -2.4094 0.0726 -1.7622
H -0.4046 1.3896 1.4651
H 2.0212 -0.9413 -1.0926
C 0.0285 -1.0359 -0.4061
H 1.6186 -0.2192 1.8397
H 1.8292 2.1673 1.0023
H -0.4754 2.1918 -0.0963
H 1.8008 1.5476 -0.6377
C 1.4561 1.3557 0.3800
H -2.2756 -0.9494 -2.1211
H -1.8192 0.7521 -2.3736
SMILES: CN(C)N1CC[C@H](C=O)CC1=O

30
C8H16N2O3S
H 2.0785 -3.1146 1.9309
C -2.5194 -0.0951 -2.2796
H -2.0414 0.0712 0.9229
C 2.7923 -2.2961 1.9651
H -1.0765 2.9187 -1.9358
O 1.3240 -1.0840 3.7286
H 0.0410 -1.4611 1.3350
C 0.2204 0.0350 -1.1753
S 1.9684 -0.8193 2.4744
H -2.8305 -0.8275 -1.5366
C 0.6835 -0.5803 1.2551
C -1.5043 2.1015 -2.5127
C -1.2744 0.8143 0.6836
H 3.5424 -2.4819 2.7305
H -1.7308 1.7963 0.7890
H -0.7760 1.7544 -3.2477
H -3.4072 0.2570 -2.8019
H -2.3919 2.4692 -3.0245
H 0.5660 1.5347 1.5426
O 0.4323 -0.1526 -2.3621
H 3.2702 -2.1355 1.0036
H 2.0392 0.3333 -0.1289
O 2.8969 0.2691 2.3598
H -0.4585 0.6187 2.6509
C -0.0964 0.6721 1.6256
H 1.6676 -1.3367 -0.5428
C 1.2449 -0.4162 -0.1457
N -1.9277 1.0496 -1.5954
N -0.8932 0.6696 -0.7158
H -1.8392 -0.5637 -2.9932
SMILES: CN(C)N1CC[C@H](S(C)(=O)=O)CC1=O

34
C13H18N2O
H -3.8304 0.3558 -0.9885
H -4.6116 -0.7649 2.3888
N -1.8953 -0.2880 0.5953
O -1.8672 1.8304 1.4007
C 2.1395 0.1652 -0.8336
H -3.9929 1.4878 0.3767
C -1.3199 -1.3855 -0.1721
H 5.1011 -0.3879 0.7385
C 0.1778 1.0327 0.4753
C -1.2859 0.9055 0.8542
C 3.0453 -0.1966 0.1662
C 4.4149 -0.1018 -0.0465
H 0.1555 0.3319 -1.5475
H -5.1354 0.1360 0.1781
C 0.1934 -1.3312 -0.2145
C 4.9036 0.3604 -1.2647
H 4.3820 1.0879 -3.2149
H -3.4523 0.5498 2.7076
H -1.6656 -2.3096 0.2880
C -4.0987 0.4479 0.0629
C 0.6518 0.0676 -0.6079
C -3.5794 -0.4402 2.2658
C 4.0127 0.7257 -2.2657
H 5.9690 0.4350 -1.4298
H 0.7540 0.8712 1.3900
C 2.6415 0.6268 -2.0486
H 2.6813 -0.5551 1.1207
H 0.6005 -1.5856 0.7671
H 1.9515 0.9118 -2.8329
H 0.3312 2.0714 0.1879
H -1.7241 -1.3596 -1.1896
H -2.9321 -1.1508 2.7759
H 0.5567 -2.0753 -0.9237
N -3.2726 -0.4688 0.8408
SMILES: CN(C)N1CC[C@H](c2ccccc2)CC1=O